Relaxed molecules: calculated positions (Å); atoms in no particular order

10
C4H3NO2
O 1.34 0.38 -1.10
H -1.51 -0.26 -0.03
C 0.61 -0.14 -0.31
C -0.70 0.45 0.19
H -0.66 0.53 1.27
N -1.23 2.77 -0.87
O 0.26 -2.05 1.08
C -0.99 1.74 -0.41
C 0.97 -1.50 0.28
H 1.91 -1.92 -0.10

Bonds of each atom but hydrogen, with their lengths:
O1: C3 1.19
C3: O1 1.19, C4 1.52, C9 1.53
C4: H2 1.10, C3 1.52, H5 1.08, C8 1.45
N6: C8 1.15
O7: C9 1.20
C8: C4 1.45, N6 1.15
C9: C3 1.53, O7 1.20, H10 1.10

Double bonds: O1=C3, O7=C9
Triple bond: N6#C8

SMILES: N#CCC(=O)C=O

Atoms in the order of the SMILES: N6, C8, C4, C3, O1, C9, O7

---

15
C5H6O4
C 2.25 -0.36 -0.93
H 2.34 -0.90 0.02
O -1.68 0.10 0.26
H -2.08 -1.93 0.42
C -0.37 0.04 0.52
C 1.60 0.99 -0.85
C -2.44 -0.98 0.81
H 1.82 1.65 -1.69
H -2.36 -0.98 1.89
O 1.56 1.59 0.43
O 0.16 -0.81 1.18
H -3.47 -0.80 0.50
H -0.32 2.00 -0.47
O 2.65 -0.80 -1.98
C 0.33 1.19 -0.13

Bonds of each atom but hydrogen, with their lengths:
C1: H2 1.10, C6 1.50, O14 1.21
O3: C5 1.34, C7 1.43
C5: O3 1.34, O11 1.20, C15 1.49
C6: C1 1.50, H8 1.09, O10 1.41, C15 1.47
C7: O3 1.43, H4 1.09, H9 1.08, H12 1.09
O10: C6 1.41, C15 1.41
O11: C5 1.20
O14: C1 1.21
C15: C5 1.49, C6 1.47, O10 1.41, H13 1.09

Double bonds: C1=O14, C5=O11

SMILES: COC(=O)[C@H]1O[C@H]1C=O

Atoms in the order of the SMILES: C7, O3, C5, O11, C15, O10, C6, C1, O14